# Proton affinities (calculated, isolated molecules, 298.15 K, machine-learned potential, ±0.02 eV)

## C#Cc1cnccc1[N+](=O)[O-]

ion formed                   atom  proton affinity (eV)
C#Cc1c[nH+]ccc1[N+](=O)[O-]  N     9.054

## C=Cc1ccncc1Br

ion formed         atom  proton affinity (eV)
C=Cc1cc[nH+]cc1Br  N     9.612

## C=Cc1ccncc1C

ion formed        atom  proton affinity (eV)
C=Cc1cc[nH+]cc1C  N     9.939

## C=Cc1ccncc1C#N

ion formed          atom  proton affinity (eV)
C=Cc1cc[nH+]cc1C#N  N     9.304
C=Cc1ccncc1C#[NH+]  N     8.281

## C=Cc1ccncc1C(=O)OC

ion formed              atom  proton affinity (eV)
C=Cc1cc[nH+]cc1C(=O)OC  N     9.737
C=Cc1ccncc1C(=[OH+])OC  O     8.807

## C=Cc1ccncc1C(C)(C)C

ion formed               atom  proton affinity (eV)
C=Cc1cc[nH+]cc1C(C)(C)C  N     10.034

## C=Cc1ccncc1C(F)(F)F

ion formed               atom  proton affinity (eV)
C=Cc1cc[nH+]cc1C(F)(F)F  N     9.475

## C=Cc1ccncc1C(N)=O

ion formed             atom  proton affinity (eV)
C=Cc1cc[nH+]cc1C(N)=O  N     9.716
C=Cc1ccncc1C(N)=[OH+]  O     9.175